# Heats of reaction, calculated (gas phase, 298.15 K, ±0.6 kcal/mol)

reaction,type,ΔH (kcal/mol),ΔG (kcal/mol),log10 K
CSCN=C=O + ClCl (chlorine) ⇌ CSC(Cl)N=C=O + Cl (hydrogen chloride),chlorination of a saturated carbon,-27.1,-26.2,19.2
CSCN=C=O + OO (hydrogen peroxide) ⇌ CS(=O)CN=C=O + O (water),oxidation of the sulfur atom with hydrogen peroxide,-52.3,-50.1,36.7
CSCN=C=O + ClCl (chlorine) ⇌ O=C=NCSCCl + Cl (hydrogen chloride),chlorination of a saturated carbon,-25.8,-25.0,18.4
Cc1ccc(CN=C=O)cc1 + ClCl (chlorine) ⇌ Cc1ccc(CN=C=O)c(Cl)c1 + Cl (hydrogen chloride),chlorination of the aromatic ring,-29.7,-28.5,20.9
Cc1ccc(CN=C=O)cc1 + O[N+](=O)[O-] (nitric acid) ⇌ Cc1ccc(CN=C=O)cc1[N+](=O)[O-] + O (water),nitration of the aromatic ring with nitric acid,-27.8,-25.4,18.6
Cc1ccc(CN=C=O)cc1 + O[N+](=O)[O-] (nitric acid) ⇌ Cc1ccc(CN=C=O)c([N+](=O)[O-])c1 + O (water),nitration of the aromatic ring with nitric acid,-28.5,-26.3,19.3
Cc1ccc(CN=C=O)cc1 + C (methane) ⇌ CN=C=O + Cc1ccc(C)cc1,exchange of groups with methane,3.6,1.1,-0.8
Cc1ccc(CN=C=O)cc1 + ClCl (chlorine) ⇌ O=C=NCc1ccc(CCl)cc1 + Cl (hydrogen chloride),chlorination of a saturated carbon,-26.9,-25.8,18.9
Cc1ccc(CN=C=O)cc1 + ClCl (chlorine) ⇌ Cc1ccc(C(Cl)N=C=O)cc1 + Cl (hydrogen chloride),chlorination of a saturated carbon,-28.6,-27.6,20.3
Cc1ccc(CN=C=O)cc1 + ClCl (chlorine) ⇌ Cc1ccc(CN=C=O)cc1Cl + Cl (hydrogen chloride),chlorination of the aromatic ring,-29.9,-28.6,21.0
N#CCN=C=O + ClCl (chlorine) ⇌ N#CC(Cl)N=C=O + Cl (hydrogen chloride),chlorination of a saturated carbon,-23.3,-22.3,16.4
N#CCN=C=O + C (methane) ⇌ C#N (hydrogen cyanide) + CCN=C=O,exchange of groups with methane,2.3,2.2,-1.6
N#CCN=C=O + C (methane) ⇌ CC#N (acetonitrile) + CN=C=O,exchange of groups with methane,-3.9,-5.1,3.7
N#CCN=C=O + O (water) ⇌ NC(=O)CN=C=O,addition of water to the C≡N bond,-23.4,-12.1,8.9